Computed vibrations (gas phase, harmonic)

O=C(Oc1ncc[nH]1)C1CCCCCC1, C11H16N2O2

Vibrational wavenumbers, cm⁻¹: 26, 41, 61, 72, 123, 178, 202, 236, 275, 307, 323, 333, 361, 398, 427, 494, 541, 597, 658, 672, 698, 714, 744, 753, 771, 832, 843, 866, 869, 870, 920, 928, 976, 986, 1009, 1019, 1041, 1053, 1088, 1096, 1130, 1139, 1154, 1183, 1193, 1215, 1230, 1237, 1264, 1277, 1304, 1322, 1346, 1367, 1373, 1386, 1389, 1398, 1403, 1405, 1411, 1486, 1491, 1493, 1496, 1506, 1511, 1512, 1534, 1592, 1787, 3014, 3016, 3022, 3029, 3037, 3040, 3055, 3064, 3069, 3075, 3082, 3092, 3098, 3267, 3292, 3653
Zero-point energy: 699 kJ/mol
Entropy at 298.15 K (vibrations below 60 cm^-1 counted as 60): 483.8 J/(mol K)
Rotational constants (GHz): 1.693, 0.282, 0.260

O=C(O)c1cnnc2cncnc12, C7H4N4O2

Vibrational wavenumbers, cm⁻¹: 74, 113, 178, 209, 212, 348, 393, 395, 440, 478, 521, 564, 594, 668, 680, 758, 760, 835, 848, 863, 900, 958, 986, 1025, 1052, 1056, 1135, 1158, 1220, 1275, 1316, 1331, 1385, 1413, 1436, 1478, 1518, 1579, 1623, 1637, 1824, 3184, 3207, 3224, 3426
Zero-point energy: 301 kJ/mol
Entropy at 298.15 K (vibrations below 60 cm^-1 counted as 60): 396.4 J/(mol K)
Rotational constants (GHz): 1.400, 0.775, 0.499

CP(C)c1nn[nH]c1OC(F)(F)F, C5H7F3N3OP

Vibrational wavenumbers, cm⁻¹: 20, 35, 55, 110, 117, 139, 198, 207, 224, 268, 276, 353, 378, 418, 456, 514, 555, 565, 633, 662, 692, 720, 728, 736, 809, 837, 897, 919, 929, 977, 1001, 1076, 1176, 1202, 1223, 1250, 1263, 1316, 1324, 1331, 1367, 1464, 1472, 1476, 1485, 1488, 1621, 3034, 3039, 3126, 3130, 3132, 3137, 3657
Zero-point energy: 354 kJ/mol
Entropy at 298.15 K (vibrations below 60 cm^-1 counted as 60): 478.5 J/(mol K)
Rotational constants (GHz): 1.095, 0.514, 0.410

c1cc2c(cn1)NCC2, C7H8N2

Vibrational wavenumbers, cm⁻¹: 162, 197, 281, 387, 418, 530, 556, 592, 606, 724, 760, 798, 835, 889, 900, 919, 956, 969, 1052, 1059, 1086, 1162, 1195, 1207, 1225, 1265, 1294, 1302, 1344, 1354, 1422, 1474, 1486, 1518, 1534, 1629, 1653, 3006, 3048, 3115, 3122, 3168, 3176, 3197, 3592
Zero-point energy: 372 kJ/mol
Entropy at 298.15 K (vibrations below 60 cm^-1 counted as 60): 338.3 J/(mol K)
Rotational constants (GHz): 3.770, 1.552, 1.125

COC(=O)C1=NOCC1, C5H7NO3

Vibrational wavenumbers, cm⁻¹: 54, 94, 132, 152, 161, 258, 321, 378, 480, 498, 713, 770, 815, 862, 888, 950, 969, 996, 1029, 1085, 1164, 1186, 1197, 1226, 1250, 1310, 1374, 1422, 1488, 1492, 1498, 1507, 1526, 1632, 1769, 3064, 3068, 3070, 3133, 3149, 3150, 3187
Zero-point energy: 326 kJ/mol
Entropy at 298.15 K (vibrations below 60 cm^-1 counted as 60): 387.8 J/(mol K)
Rotational constants (GHz): 4.390, 1.015, 0.840

NC(=O)[C@H]1S[C@H](O)CCO[C@]1(N)S(=O)(=O)c1nnc(Br)[nH]1, C8H12BrN5O5S2

Vibrational wavenumbers, cm⁻¹: 15, 26, 47, 60, 82, 107, 115, 115, 142, 149, 176, 221, 228, 244, 256, 259, 265, 288, 299, 306, 322, 354, 367, 386, 402, 420, 432, 455, 476, 536, 560, 572, 577, 592, 602, 643, 667, 681, 688, 713, 716, 766, 820, 841, 858, 906, 927, 948, 994, 997, 1019, 1039, 1061, 1082, 1098, 1109, 1130, 1151, 1186, 1210, 1233, 1236, 1268, 1300, 1320, 1330, 1367, 1374, 1379, 1385, 1409, 1414, 1420, 1439, 1474, 1477, 1508, 1514, 1633, 1642, 1761, 3041, 3074, 3081, 3084, 3094, 3140, 3454, 3591, 3609, 3635, 3718, 3747
Zero-point energy: 621 kJ/mol
Entropy at 298.15 K (vibrations below 60 cm^-1 counted as 60): 624.4 J/(mol K)
Rotational constants (GHz): 0.395, 0.133, 0.119